## Bond strengths, computed (gas phase, 298.15 K, ±0.02 eV)

### OCC1C2C(C3CO3)C12

bond: radicals formed; bond dissociation enthalpy (eV)
C-H: OCC1[C]2C(C3CO3)C21 + [H] (hydrogen atom); 4.898
O-H: [O]CC1C2C(C3CO3)C12 + [H] (hydrogen atom); 4.574
C-H: OCC1C2C(C3[CH]O3)C12 + [H] (hydrogen atom); 4.500
C-H: OCC1C2C([C]3CO3)C12 + [H] (hydrogen atom); 4.422
C-H: OC[C]1C2C1C2C1CO1 + [H] (hydrogen atom); 4.330
C-C: OCC1C2[CH]C21 + [CH]1CO1; 4.220
C-H: OCC1C2[C](C3CO3)C12 + [H] (hydrogen atom); 4.191
C-H: O[CH]C1C2C(C3CO3)C12 + [H] (hydrogen atom); 4.046
C-O: [OH] (hydroxyl radical) + [CH2]C1C2C(C3CO3)C12; 3.937
C-C: [CH2]O + [CH]1C2C1C2C1CO1; 3.794

### OCC1C2CC12

C-H: OCC1[C]2CC21 + [H] (hydrogen atom); 4.892
O-H: [O]CC1C2CC12 + [H] (hydrogen atom); 4.548
C-H: OCC1C2[CH]C21 + [H] (hydrogen atom); 4.385
C-H: OC[C]1C2CC12 + [H] (hydrogen atom); 4.314
C-H: O[CH]C1C2CC12 + [H] (hydrogen atom); 4.045
C-O: [OH] (hydroxyl radical) + [CH2]C1C2CC12; 3.934
C-C: [CH2]O + [CH]1C2CC12; 3.780